Conformers of CO[C@@H](C=O)/C=C\C(C)(C)C (computed, isolated molecules, atoms numbered as in the SMILES, hydrogens last, ±0.4 kJ/mol)

{"conformer": "1", "shape": "C1-O2-C3-C4 169°; O2-C3-C4-O5 -173°; O2-C3-C6-C7 154°; C6-C7-C8-C9 -13°", "energy_above_the_lowest_kj_per_mol": 0.0}
{"conformer": "2", "shape": "C1-O2-C3-C4 72°; O2-C3-C4-O5 -142°; O2-C3-C6-C7 159°; C6-C7-C8-C9 104°", "energy_above_the_lowest_kj_per_mol": 1.3}
{"conformer": "3", "shape": "C1-O2-C3-C4 168°; O2-C3-C4-O5 170°; O2-C3-C6-C7 135°; C6-C7-C8-C9 57°", "energy_above_the_lowest_kj_per_mol": 3.4}
{"conformer": "4", "shape": "C1-O2-C3-C4 73°; O2-C3-C4-O5 3°; O2-C3-C6-C7 148°; C6-C7-C8-C9 117°", "energy_above_the_lowest_kj_per_mol": 6.6}